**Tautomeric equilibria (calculated, isolated molecules, 298.15 K, ±0.3 to 0.7 kcal/mol)**

| tautomer A | tautomer B | ΔH (A to B) (kcal/mol) | ΔG (A to B) (kcal/mol) |
| --- | --- | --- | --- |
| NC(=O)c1ccc2ccc([N+](=O)[O-])nc2c1 | N=C(O)c1ccc2ccc([N+](=O)[O-])nc2c1 | 12.1 | 12.4 |
| COCC(=O)Nc1cccc(C=O)c1 | COCC(O)=Nc1cccc(C=O)c1 | 14.4 | 14.4 |
| COCC(=O)Nc1cccc(C=O)c1 | COC=C(O)Nc1cccc(C=O)c1 | 26.4 | 26.4 |
| CC(=O)NC1CCC(C(C)C)CC1 | C=C(O)NC1CCC(C(C)C)CC1 | 25.0 | 26.0 |
| CC(=O)NC1CCC(C(C)C)CC1 | CC(O)=NC1CCC(C(C)C)CC1 | 13.0 | 13.5 |
| CNc1nonc1NN | CN=c1[nH]o[nH]c1=NN | 33.5 | 32.9 |
| CNc1nonc1NN | CNc1no[nH]c1=NN | 12.1 | 11.7 |
| CNc1nonc1NN | CNC1=C(N=N)NON1 | 43.5 | 43.4 |
| CNc1nonc1NN | CN=c1[nH]onc1NN | 18.2 | 17.6 |
| CS(=O)(=O)CCC[N+](=O)[O-] | CS(=O)(=O)CCC=[N+]([O-])O | 10.6 | 10.6 |
| CC(=O)C1CC(Br)CCC1[N+](=O)[O-] | C=C(O)C1=C([NH+]([O-])O)CCC(Br)C1 | 42.5 | 42.9 |
| CC(=O)C1CC(Br)CCC1[N+](=O)[O-] | CC(=O)C1CC(Br)CC=C1[NH+]([O-])O | 33.1 | 32.7 |
| CC(=O)C1CC(Br)CCC1[N+](=O)[O-] | CC(O)=C1CC(Br)CC=C1[NH+]([O-])O | 35.6 | 36.0 |
| CC(=O)C1CC(Br)CCC1[N+](=O)[O-] | CC(O)=C1CC(Br)CCC1[N+](=O)[O-] | 11.5 | 11.4 |
| CSCN(C)C(=O)CCN | CSCN(C)C(O)=CCN | 19.6 | 20.3 |
| O=CC(CS)c1cccs1 | OC=C(CS)c1cccs1 | 4.1 | 4.3 |
| CC(=O)Nc1cccc(CCCO)c1 | CC(O)=Nc1cccc(CCCO)c1 | 12.5 | 12.1 |
| CC(=O)Nc1cccc(CCCO)c1 | C=C(O)Nc1cccc(CCCO)c1 | 26.6 | 26.3 |
| CC(C)C1CCCC1[N+](=O)[O-] | CC(C)C1CCCC1=[N+]([O-])O | 10.7 | 10.5 |
| Oc1cc(Br)no1 | O=C1CC(Br)=NO1 | -4.8 | -4.9 |
| Oc1cc(Br)no1 | O=c1cc(Br)[nH]o1 | 0.3 | 0.4 |
| O=C(O)CCOc1ccncn1 | OC(O)=CCOc1ccncn1 | 17.1 | 18.2 |